Reaction enthalpies from bond strengths, calculated (gas phase, 298.15 K, bond dissociation enthalpies in kcal/mol, ±0.5 kcal/mol)

CC(C)c1cc2ccc(S)cc2o1 + Br -> CBr + CCc1cc2ccc(S)cc2o1: ΔH 6.7 kcal/mol
  broken: C-C in CC(C)c1cc2ccc(S)cc2o1 73.2, Br-H in Br 87.2
  formed: C-Br in CBr 70.2, C-H in CCc1cc2ccc(S)cc2o1 83.5

CCc1nc(CN)cs1 + CCl -> Cc1nc(CN)cs1 + CCCl: ΔH -2.1 kcal/mol
  broken: C-C in CCc1nc(CN)cs1 103.3, C-Cl in CCl 83.6
  formed: C-C in Cc1nc(CN)cs1 104.3, C-Cl in CCCl 84.7

CCC(C)F + ClCl -> CC(F)CCCl + Cl: ΔH -28.7 kcal/mol
  broken: C-H in CCC(C)F 101.7, Cl-Cl in ClCl 57.8
  formed: C-Cl in CC(F)CCCl 85.2, H-Cl in Cl 103.0

C=CC=COC(C=C)S(C)(=O)=O + N -> C=CN + C=CC=COCS(C)(=O)=O: ΔH 7.7 kcal/mol
  broken: C-C in C=CC=COC(C=C)S(C)(=O)=O 99.5, N-H in N 107.2
  formed: C-N in C=CN 102.1, C-H in C=CC=COCS(C)(=O)=O 96.9

O=C(O)c1nc(C2CC2)co1 + [H][H] -> c1nc(C2CC2)co1 + O=CO: ΔH -3.8 kcal/mol
  broken: C-C in O=C(O)c1nc(C2CC2)co1 107.5, H-H in [H][H] 104.1
  formed: C-H in c1nc(C2CC2)co1 117.0, C-H in O=CO 98.4